A relaxed molecule, calculated positions (Å). Atoms in no particular order

11
C3H5ClFN
H 1.428 -1.615 -0.635
H -1.881 -0.499 -1.099
C -0.210 -0.299 -0.259
H -0.319 1.084 1.374
F 2.079 0.077 0.262
N -1.002 -0.995 -0.957
C -0.443 1.087 0.294
C 1.111 -0.910 0.126
H 0.280 1.780 -0.127
H 1.022 -1.415 1.088
Cl -2.063 1.703 -0.069

Bonds of each atom but hydrogen, with their lengths:
C3: N6 1.264, C7 1.510, C8 1.506
F5: C8 1.389
N6: H2 1.019, C3 1.264
C7: C3 1.510, H4 1.087, H9 1.086, Cl11 1.771
C8: H1 1.085, C3 1.506, F5 1.389, H10 1.090
Cl11: C7 1.771

Double bond: C3=N6

SMILES: N=C(CF)CCl

Atoms in the order of the SMILES: N6, C3, C8, F5, C7, Cl11